**Geometry (computed, gas phase, Å, at the energy minimum)**

**CC(=O)O/C=C/[C@@H]1C[C@@H]1Oc1ccccc1, C13H14O3**

Rotational constants (GHz): 0.667, 0.308, 0.238

30
CC(=O)O/C=C/[C@@H]1C[C@@H]1Oc1ccccc1
C 2.4692 1.2264 -1.2958
C -3.1134 -2.5405 -2.6827
C -0.1457 -0.1009 3.4045
H -0.4734 -2.7878 0.2430
O 0.5230 1.6076 1.8092
H 1.1679 4.3229 -1.6868
C 1.9265 0.9018 -0.0535
H 0.1997 3.7550 0.5266
H 0.7261 -1.7562 2.2039
H -2.9479 -1.5863 -3.1780
H -1.4389 0.0675 0.8940
C -1.0198 -1.8578 0.2093
C 1.1095 1.8243 0.5909
C 0.8762 0.4293 2.4684
C 0.1481 -0.8458 2.1143
H 1.9249 0.3640 2.7316
H -3.1285 -3.3447 -3.4090
H -1.0786 0.4418 3.4406
H 0.1832 -0.5340 4.3360
C 2.2042 2.4507 -1.8913
H 3.1020 0.5068 -1.7958
H 2.6304 2.6930 -2.8535
H -4.0686 -2.4827 -2.1651
C 1.3821 3.3649 -1.2348
C -0.8448 -0.8273 1.0294
H 2.1276 -0.0609 0.3902
C 0.8354 3.0572 0.0009
C -2.0206 -2.7859 -1.6894
O -1.9765 -1.7721 -0.7861
O -1.2796 -3.7303 -1.6710

**CC(=O)O/C=C/[C@@H]1C[C@H]1Oc1ccccc1, C13H14O3**

Rotational constants (GHz): 0.870, 0.230, 0.191

30
CC(=O)O/C=C/[C@@H]1C[C@H]1Oc1ccccc1
C 0.6809 -2.2500 2.1364
C -0.1012 1.5658 -1.0008
C 0.4543 0.9178 -2.0199
H -1.7245 0.1505 -0.6810
H 0.0963 -0.0106 -2.4380
H -3.3210 1.7646 0.2949
H 1.6898 -2.4075 1.7817
H 4.0246 1.6231 -3.4090
O -2.0392 0.2257 1.9235
H 3.0107 2.4113 -4.6078
H -0.5772 1.7060 1.7129
H 0.6006 -4.0996 3.2210
H 0.4930 -0.3622 1.1279
H 0.3406 2.4970 -0.6643
C -1.2940 1.0671 -0.3004
O 1.5810 1.4426 -2.6251
H -1.7189 -3.7152 4.0146
C 0.0091 -1.0847 1.7675
H -2.9210 -1.6425 3.3697
C 2.1069 0.7384 -3.6643
C 0.0717 -3.2000 2.9422
O 1.6498 -0.2950 -4.0680
C -1.9120 -1.8295 3.0317
C 3.3094 1.4442 -4.2083
H -2.0679 3.0967 0.2306
C -1.3989 1.2262 1.1929
C -1.2314 -2.9829 3.3868
C -1.2896 -0.8800 2.2225
H 3.7567 0.8411 -4.9896
C -2.2786 2.0415 0.3197